## Computed reaction thermochemistry (isolated molecules, 298.15 K, from a machine-learned potential, ±0.03 eV)

| reaction | type | ΔH (eV) | Gibbs energy of reaction (eV) |
| --- | --- | --- | --- |
| CSc1cccnc1SC + ClCl -> CSc1ccc(Cl)nc1SC + Cl | chlorination of the aromatic ring | -1.336 | -1.316 |
| CSc1cccnc1SC + O[N+](=O)[O-] -> CSc1nccc([N+](=O)[O-])c1SC + O | nitration of the aromatic ring with nitric acid | -1.056 | -0.994 |
| CSc1cccnc1SC + ClCl -> CSc1cccnc1SCCl + Cl | chlorination of a saturated carbon | -1.147 | -1.112 |
| CSc1cccnc1SC + OO -> CSc1cccnc1S(C)=O + O | oxidation of the sulfur atom with hydrogen peroxide | -1.951 | -1.876 |
| CSc1cccnc1SC + ClCl -> CSc1cc(Cl)cnc1SC + Cl | chlorination of the aromatic ring | -1.217 | -1.200 |
| CSc1cccnc1SC + OO -> CSc1ncccc1S(C)=O + O | oxidation of the sulfur atom with hydrogen peroxide | -2.194 | -2.127 |
| CSc1cccnc1SC + ClCl -> CSc1ncccc1SCCl + Cl | chlorination of a saturated carbon | -1.194 | -1.155 |
| CSc1cccnc1SC + O[N+](=O)[O-] -> CSc1ccc([N+](=O)[O-])nc1SC + O | nitration of the aromatic ring with nitric acid | -1.257 | -1.201 |
| O=C(O)CC1COO1 + ClCl -> O=C(O)CC1(Cl)COO1 + Cl | chlorination of a saturated carbon | -1.353 | -1.327 |
| O=C(O)CC1COO1 + CO -> COC(=O)CC1COO1 + O | esterification with methanol | -0.221 | -0.170 |
| O=C(O)CC1COO1 + ClCl -> O=C(O)C(Cl)C1COO1 + Cl | chlorination of a saturated carbon | -1.064 | -1.032 |
| O=C(O)CC1COO1 + CN -> CNC(=O)CC1COO1 + O | condensation of the acid with methylamine | -0.331 | -0.282 |
| O=C(O)CC1COO1 -> CC1COO1 + O=C=O | loss of carbon dioxide | -0.326 | -0.779 |
| O=C(O)CC1COO1 + C -> CC(=O)O + CC1COO1 | exchange of groups with methane | 0.068 | -0.038 |
| O=C(O)CC1COO1 + C -> CCC1COO1 + O=CO | exchange of groups with methane | 0.390 | 0.302 |
| CC(=O)CCc1cccc(CN)c1 + ClCl -> CC(=O)CCc1cc(Cl)cc(CN)c1 + Cl | chlorination of the aromatic ring | -1.304 | -1.274 |
| CC(=O)CCc1cccc(CN)c1 + ClCl -> CC(=O)CCc1cccc(C(N)Cl)c1 + Cl | chlorination of a saturated carbon | -1.479 | -1.426 |
| CC(=O)CCc1cccc(CN)c1 + CO -> COC(C)(O)CCc1cccc(CN)c1 | addition of methanol to the carbonyl group | -0.349 | 0.247 |
| CC(=O)CCc1cccc(CN)c1 + O -> CC(O)(O)CCc1cccc(CN)c1 | hydration of the carbonyl group | -0.198 | 0.312 |
| CC(=O)CCc1cccc(CN)c1 + ClCl -> CC(=O)CCc1ccc(Cl)c(CN)c1 + Cl | chlorination of the aromatic ring | -1.321 | -1.277 |
| CC(=O)CCc1cccc(CN)c1 + C -> CC(C)=O + CCc1cccc(CN)c1 | exchange of groups with methane | 0.144 | 0.012 |
| CC(=O)CCc1cccc(CN)c1 + NO -> CC(CCc1cccc(CN)c1)=NO + O | oxime formation | -0.493 | -0.395 |
| CC(=O)CCc1cccc(CN)c1 + O[N+](=O)[O-] -> CC(=O)CCc1cc(CN)cc([N+](=O)[O-])c1 + O | nitration of the aromatic ring with nitric acid | -1.373 | -1.303 |
| C#CC1CCC(S)C1 + C -> C#C + CC1CCC(S)C1 | exchange of groups with methane | 0.290 | 0.294 |
| C#CC1CCC(S)C1 + ClCl -> C#CC1CC(S)CC1Cl + Cl | chlorination of a saturated carbon | -1.286 | -1.243 |
| C#CC1CCC(S)C1 + ClCl -> C#CC1CC(S)C(Cl)C1 + Cl | chlorination of a saturated carbon | -1.334 | -1.306 |
| C#CC1CCC(S)C1 + [H][H] -> C=CC1CCC(S)C1 | hydrogenation of the C#C bond to C=C | -1.750 | -1.381 |
| CCC(=O)OO[N+](=O)[O-] + C -> CC + CC(=O)OO[N+](=O)[O-] | exchange of groups with methane | 0.128 | 0.079 |
| CCC(=O)OO[N+](=O)[O-] + ClCl -> O=C(CCCl)OO[N+](=O)[O-] + Cl | chlorination of a saturated carbon | -1.145 | -1.101 |
| CCC(=O)OO[N+](=O)[O-] + ClCl -> CC(Cl)C(=O)OO[N+](=O)[O-] + Cl | chlorination of a saturated carbon | -1.065 | -1.026 |
| Cc1cc(Br)cc(-c2ccccc2)c1 + ClCl -> Cc1cc(Br)cc(-c2ccccc2Cl)c1 + Cl | chlorination of the aromatic ring | -1.199 | -1.167 |
| Cc1cc(Br)cc(-c2ccccc2)c1 + ClCl -> ClCc1cc(Br)cc(-c2ccccc2)c1 + Cl | chlorination of a saturated carbon | -1.160 | -1.111 |
| Cc1cc(Br)cc(-c2ccccc2)c1 + ClCl -> Cc1cc(-c2ccccc2)cc(Br)c1Cl + Cl | chlorination of the aromatic ring | -1.210 | -1.155 |
| Cc1cc(Br)cc(-c2ccccc2)c1 + O[N+](=O)[O-] -> Cc1cc(Br)cc(-c2ccccc2[N+](=O)[O-])c1 + O | nitration of the aromatic ring with nitric acid | -1.127 | -1.056 |
| Cc1cc(Br)cc(-c2ccccc2)c1 + Cl -> Cc1cc(Cl)cc(-c2ccccc2)c1 + Br | exchange of bromine for chlorine | 0.048 | 0.048 |
| Cc1cc(Br)cc(-c2ccccc2)c1 + O[N+](=O)[O-] -> Cc1cc(Br)cc(-c2cccc([N+](=O)[O-])c2)c1 + O | nitration of the aromatic ring with nitric acid | -1.318 | -1.243 |
| COCc1nn[nH]c1S(C)(=O)=O + C -> COC + Cc1nn[nH]c1S(C)(=O)=O | exchange of groups with methane | 0.212 | 0.115 |
| COCc1nn[nH]c1S(C)(=O)=O + ClCl -> COC(Cl)c1nn[nH]c1S(C)(=O)=O + Cl | chlorination of a saturated carbon | -1.301 | -1.262 |
| COCc1nn[nH]c1S(C)(=O)=O + ClCl -> CS(=O)(=O)c1[nH]nnc1COCCl + Cl | chlorination of a saturated carbon | -1.356 | -1.315 |